Distorted molecules: calculated positions (Å) and forces (eV/Å, ±0.009); atoms in the order of the SMILES, hydrogens last

CO/C=C\C=C\Cc1ccccc1:

Energy above the relaxed shape: 2.58 eV

27
positions, forces
C 3.94 1.21 -3.41 0.04 0.02 -0.07
O 2.98 0.71 -2.49 -0.20 -0.12 -0.11
C 1.95 0.06 -3.07 0.46 0.28 0.69
C 1.00 -0.56 -2.35 -1.69 -0.87 -4.69
C 0.74 -0.76 -1.06 11.54 6.77 2.66
C 0.02 -1.22 -0.19 -6.95 -4.25 4.04
C -0.02 -1.25 1.31 0.32 0.20 -0.15
C -1.21 -0.50 1.86 -0.02 0.02 -0.06
C -2.21 -1.15 2.58 0.01 0.01 0.00
C -3.31 -0.45 3.07 0.03 0.04 -0.01
C -3.41 0.92 2.85 0.01 -0.05 0.00
C -2.42 1.58 2.14 0.01 -0.01 -0.01
C -1.33 0.87 1.64 0.01 0.00 -0.01
H 4.68 1.75 -2.83 -0.02 -0.01 0.00
H 3.47 1.88 -4.13 0.00 0.01 0.01
H 4.43 0.39 -3.94 0.00 0.00 0.01
H 1.92 0.08 -4.15 -0.08 -0.07 0.08
H 0.20 -1.04 -2.90 0.00 0.03 -1.22
H 1.82 -0.15 -0.38 -2.47 -1.41 -1.61
H -0.81 -1.68 -0.71 -1.05 -0.64 0.61
H -0.07 -2.29 1.66 0.01 0.02 -0.10
H 0.90 -0.82 1.70 0.06 0.04 -0.06
H -2.13 -2.22 2.75 0.00 -0.01 0.00
H -4.07 -0.97 3.62 -0.01 -0.01 0.01
H -4.26 1.47 3.24 -0.01 0.00 0.00
H -2.49 2.64 1.96 0.00 0.01 0.00
H -0.56 1.39 1.07 0.00 0.00 0.00

CP(C)[C@@H](C=O)C[Si](C)(C)C:

Energy above the relaxed shape: 1.95 eV

30
positions, forces
C -3.23 -1.72 0.90 1.27 -0.65 7.03
P -1.33 -1.97 1.09 -1.45 1.37 -1.06
C -1.08 -1.36 2.81 -2.85 2.62 -0.68
C -0.82 -0.41 0.04 1.80 -0.08 2.48
C -1.61 0.79 0.43 0.24 -1.77 0.14
O -1.32 1.51 1.34 0.61 1.10 0.87
C 0.77 -0.22 0.35 -2.69 -2.89 -5.26
Si 1.54 0.72 -1.02 1.42 0.48 -0.81
C 0.73 2.36 -1.38 -3.32 -0.77 4.05
C 1.49 -0.24 -2.64 -0.03 -0.67 -0.99
C 3.38 1.00 -0.58 -1.87 -1.67 1.43
H -3.54 -0.76 1.51 0.39 -1.70 -1.27
H -3.69 -2.64 1.47 0.65 1.74 -1.01
H -3.57 -1.73 -0.03 -1.26 0.12 -4.06
H -0.05 -1.35 2.96 1.49 0.02 0.67
H -1.54 -0.24 2.97 1.17 -2.62 -0.32
H -1.61 -2.04 3.47 0.20 -0.05 0.19
H -1.04 -0.73 -0.94 -0.10 -0.27 -1.51
H -2.59 0.87 0.00 -0.90 0.23 -0.84
H 1.17 -1.24 0.35 0.27 0.25 0.34
H 0.80 0.23 1.22 0.52 2.16 4.65
H 1.30 2.89 -2.05 0.87 1.39 -1.81
H -0.38 2.15 -1.67 1.95 0.65 0.01
H 0.63 2.96 -0.36 0.27 -1.05 -2.06
H 1.97 -1.24 -2.49 -0.38 0.90 -0.28
H 0.43 -0.43 -2.98 1.02 0.22 0.29
H 2.03 0.30 -3.49 -0.72 -0.72 1.27
H 3.81 0.01 -0.40 0.02 0.31 -0.25
H 3.86 1.47 -1.39 0.94 0.95 -0.60
H 3.36 1.49 0.40 0.47 0.42 -0.59

C=C[C@@H](O/C=C\c1ccccc1)[S@@](C)=O:

Energy above the relaxed shape: 11.90 eV

29
positions, forces
C 2.28 2.33 -0.21 23.95 -13.56 6.28
C 1.42 2.99 -0.43 -21.73 11.87 -7.11
C 0.18 2.25 -1.09 -3.28 3.13 -2.24
O 0.14 0.85 -1.18 3.57 2.87 2.09
C -0.82 0.35 -1.89 0.63 -11.96 7.68
C -1.15 -1.12 -1.55 6.59 8.23 3.30
C -0.62 -2.01 -0.50 4.94 6.76 -0.79
C 0.60 -1.73 0.35 -5.19 7.15 -7.73
C 0.90 -2.56 1.21 9.77 3.04 8.57
C 0.43 -3.64 1.57 -9.12 -11.85 -2.70
C -0.63 -4.08 0.67 -3.05 -1.57 -1.65
C -1.10 -3.18 -0.41 -2.61 -6.97 3.20
S -1.49 2.80 -0.11 3.23 0.90 2.31
C -0.77 2.10 1.74 -8.07 -2.98 -3.77
O -1.25 4.28 0.10 -0.77 -0.72 -0.75
H 2.56 1.26 -0.43 -1.06 1.20 0.40
H 3.23 2.90 0.23 -1.51 -1.48 -0.73
H 1.35 4.07 -0.39 -0.40 -0.23 0.31
H -0.23 2.81 -2.24 1.65 -1.63 3.12
H -1.11 0.81 -2.63 -3.29 4.29 -7.12
H -1.84 -1.35 -2.13 -6.02 -3.00 -4.72
H 0.90 -0.68 0.28 0.64 -0.63 0.17
H 1.66 -2.41 2.09 -0.26 1.42 -2.08
H 0.58 -4.54 2.12 1.53 0.46 1.69
H -1.37 -5.21 0.66 2.79 3.44 0.57
H -2.03 -3.33 -0.93 0.09 -0.91 -0.19
H -0.57 1.12 1.39 0.06 -1.29 0.52
H 0.01 2.61 1.91 6.02 4.40 1.42
H -1.68 2.28 2.33 0.92 -0.40 -0.09